Proton affinities of C=CCSC=CS(C)=O (calculated, gas phase, 298.15 K, from a machine-learned potential, ±0.5 kcal/mol)

ion formed	atom	proton affinity (kcal/mol)
C=CCSC=CS(C)=[OH+]	O	218.5
C=CC[SH+]C=CS(C)=O	S	195.5